# Bond lengths and angles (calculated, gas phase, atoms numbered as in the SMILES, hydrogens last)

## Nc1c[nH]c(C2CC2)n1

bond	length (Å)
N1-C2	1.397
C2:C3	1.368
C3:N4	1.389
N4:C5	1.351
C5-C6	1.468
C6-C7	1.508
C7-C8	1.495
C5:N9	1.319
N9:C2	1.371
C8-C6	1.509
N1-H10	1.007
N1-H11	1.008
C3-H12	1.073
N4-H13	1.002
C6-H14	1.081
C7-H15	1.079
C7-H16	1.079
C8-H17	1.079
C8-H18	1.079

angle	value (degrees)
N1-C2-C3	129.3
N1-C2-N9	119.8
C3-C2-N9	110.9
C2-C3-N4	104.4
C3-N4-C5	107.8
N4-C5-C6	123.3
N4-C5-N9	111.2
C6-C5-N9	125.5
C5-C6-C7	118.4
C5-C6-C8	118.3
C7-C6-C8	59.4
C6-C7-C8	60.3
C7-C8-C6	60.2
C5-N9-C2	105.7

## Nc1nc(Cc2ccccc2)c[nH]1

bond	length (Å)
N1-C2	1.392
C2:N3	1.307
N3:C4	1.388
C4-C5	1.495
C5-C6	1.504
C6:C7	1.394
C7:C8	1.391
C8:C9	1.391
C9:C10	1.391
C10:C11	1.391
C4:C12	1.362
C12:N13	1.389
N13:C2	1.356
C11:C6	1.394
N1-H14	1.008
N1-H15	1.009
C5-H16	1.092
C5-H17	1.092
C7-H18	1.083
C8-H19	1.081
C9-H20	1.081
C10-H21	1.081
C11-H22	1.083
C12-H23	1.074
N13-H24	1.002

angle	value (degrees)
N1-C2-N3	125.9
N1-C2-N13	121.7
N3-C2-N13	112.3
C2-N3-C4	105.2
N3-C4-C5	120.8
N3-C4-C12	110.4
C5-C4-C12	128.8
C4-C5-C6	112.2
C5-C6-C7	120.7
C5-C6-C11	120.6
C7-C6-C11	118.6
C6-C7-C8	120.8
C7-C8-C9	120.1
C8-C9-C10	119.6

## Nc1nc(S)c[nH]1

bond	length (Å)
N1-C2	1.389
C2:N3	1.308
N3:C4	1.385
C4-S5	1.750
C4:C6	1.363
C6:N7	1.384
N7:C2	1.359
N1-H8	1.009
N1-H9	1.009
S5-H10	1.338
C6-H11	1.073
N7-H12	1.003

angle	value (degrees)
N1-C2-N3	126.0
N1-C2-N7	121.5
N3-C2-N7	112.4
C2-N3-C4	104.8
N3-C4-S5	123.2
N3-C4-C6	110.8
S5-C4-C6	125.9
C4-C6-N7	105.1
C6-N7-C2	106.9

## Nc1ncc[nH]1

bond	length (Å)
N1-C2	1.392
C2:N3	1.307
N3:C4	1.385
C4:C5	1.360
C5:N6	1.385
N6:C2	1.358
N1-H7	1.009
N1-H8	1.009
C4-H9	1.075
C5-H10	1.074
N6-H11	1.002

angle	value (degrees)
N1-C2-N3	126.1
N1-C2-N6	121.5
N3-C2-N6	112.3
C2-N3-C4	104.9
N3-C4-C5	110.8
C4-C5-N6	105.1
C5-N6-C2	106.9

## O=C(O)c1nc(-c2ccccc2)c[nH]1

bond	length (Å)
O1=C2	1.202
C2-O3	1.335
C2-C4	1.473
C4:N5	1.315
N5:C6	1.375
C6-C7	1.465
C7:C8	1.396
C8:C9	1.389
C9:C10	1.390
C10:C11	1.391
C11:C12	1.388
C6:C13	1.381
C13:N14	1.365
N14:C4	1.349
C12:C7	1.397
O3-H15	0.970
C8-H16	1.080
C9-H17	1.081
C10-H18	1.080
C11-H19	1.081
C12-H20	1.082
C13-H21	1.074
N14-H22	1.005

angle	value (degrees)
O1-C2-O3	123.5
O1-C2-C4	122.8
O3-C2-C4	113.7
C2-C4-N5	125.2
C2-C4-N14	122.7
N5-C4-N14	112.1
C4-N5-C6	105.6
N5-C6-C7	122.1
N5-C6-C13	109.2
C7-C6-C13	128.7
C6-C7-C8	120.0
C6-C7-C12	121.0
C8-C7-C12	119.0
C7-C8-C9	120.4

## O=C(O)c1nc(Br)c[nH]1

bond	length (Å)
O1=C2	1.202
C2-O3	1.333
C2-C4	1.474
C4:N5	1.319
N5:C6	1.360
C6-Br7	1.861
C6:C8	1.373
C8:N9	1.367
N9:C4	1.349
O3-H10	0.970
C8-H11	1.073
N9-H12	1.006

angle	value (degrees)
O1-C2-O3	123.7
O1-C2-C4	122.4
O3-C2-C4	113.9
C2-C4-N5	125.0
C2-C4-N9	122.7
N5-C4-N9	112.3
C4-N5-C6	104.4
N5-C6-Br7	122.2
N5-C6-C8	111.3
Br7-C6-C8	126.5
C6-C8-N9	104.7
C8-N9-C4	107.2